Bond dissociation enthalpies (calculated, isolated molecules, 298.15 K, from a machine-learned potential, ±0.4 kcal/mol):

C#CCON=O

bond,radicals formed,bond dissociation enthalpy (kcal/mol)
N-O,C#CC[O] + [N]=O,41.4
C-O,C#C[CH2] + [O]N=O,45.0
C-H,C#C[CH]ON=O + [H],86.3
C-C,[C]#C + [CH2]ON=O,119.2
C-H,[C]#CCON=O + [H],133.7

C=CCOC=CF

bond,radicals formed,bond dissociation enthalpy (kcal/mol)
C-O,[CH2]C=C + [O]C=CF,44.6
C-H,C=C[CH]OC=CF + [H],81.7
C-C,[CH]=C + [CH2]OC=CF,97.9
C-O,C=CC[O] + [CH]=CF,99.0
C-H,C=[C]COC=CF + [H],108.9
C-H,C=CCO[C]=CF + [H],109.8
C-H,[CH]=CCOC=CF + [H],111.8
C-H,C=CCOC=[C]F + [H],113.7
C-F,[CH]=COCC=C + [F],119.7

C#CCC#CCCl

bond,radicals formed,bond dissociation enthalpy (kcal/mol)
C-Cl,C#CCC#C[CH2] + [Cl],70.0
C-H,C#C[CH]C#CCCl + [H],80.7
C-H,C#CCC#C[CH]Cl + [H],87.2
C-C,[C]#C + [CH2]C#CCCl,110.5
C-C,C#C[CH2] + [C]#CCCl,111.5
C-C,[C]#CCC#C + [CH2]Cl,120.3
C-H,[C]#CCC#CCCl + [H],133.7

CC(=S)C1CCC1

bond,radicals formed,bond dissociation enthalpy (kcal/mol)
C-H,CC(=S)[C]1CCC1 + [H],77.7
C-C,[CH3] + S=[C]C1CCC1,83.1
C-H,[CH2]C(=S)C1CCC1 + [H],83.3
C-C,C[C]=S + [CH]1CCC1,84.6
C-H,CC(=S)C1[CH]CC1 + [H],100.1
C-H,CC(=S)C1C[CH]C1 + [H],100.1